Bond dissociation enthalpies, calculated (isolated molecules, 298.15 K, some bonds left out, ±2 kJ/mol)

C=CC=C(C)OC

bond: radicals formed; bond dissociation enthalpy (kJ/mol)
C-C: [CH]=C + [CH]=C(C)OC; 486
C-C: C=CC=[C]OC + [CH3]; 429
C-O: C=CC=[C]C + C[O]; 418
C-H: [CH]=CC=C(C)OC + [H]; 468
C-H: C=[C]C=C(C)OC + [H]; 427
C-H: C=C[C]=C(C)OC + [H]; 433
C-H: [CH2]C(=CC=C)OC + [H]; 348
C-H: [CH2]OC(C)=CC=C + [H]; 410

CCC(N)C(=O)OCNC(C)=O

C-C: [CH3] + [CH2]C(N)C(=O)OCNC(C)=O; 378
C-C: [CH2]C + CC(=O)NCOC(=O)[CH]N; 290
C-N: CC[CH]C(=O)OCNC(C)=O + [NH2]; 347
C-C: CC[CH]N + CC(=O)NCO[C]=O; 366
C-O: CCC(N)[C]=O + CC(=O)NC[O]; 419
C-N: [CH2]OC(=O)C(N)CC + CC([NH])=O; 414
C-N: CCC(N)C(=O)OC[NH] + C[C]=O; 412
C-C: CCC(N)C(=O)OCN[C]=O + [CH3]; 375
C-H: [CH2]CC(N)C(=O)OCNC(C)=O + [H]; 422
C-H: C[CH]C(N)C(=O)OCNC(C)=O + [H]; 417
C-H: CC[C](N)C(=O)OCNC(C)=O + [H]; 327
N-H: CCC([NH])C(=O)OCNC(C)=O + [H]; 420
C-H: CCC(N)C(=O)O[CH]NC(C)=O + [H]; 415
N-H: CCC(N)C(=O)OC[N]C(C)=O + [H]; 462
C-H: [CH2]C(=O)NCOC(=O)C(N)CC + [H]; 412

OCCC1C=C1

C-O: [OH] + [CH2]CC1C=C1; 395
C-C: [CH2]O + [CH2]C1C=C1; 344
C-C: [CH2]CO + [CH]1C=C1; 378
O-H: [O]CCC1C=C1 + [H]; 443
C-H: O[CH]CC1C=C1 + [H]; 397
C-H: OC[CH]C1C=C1 + [H]; 401
C-H: OCC[C]1C=C1 + [H]; 413
C-H: OCCC1[C]=C1 + [H]; 448

C1=CC=CC(c2ccco2)C=C1

C-C: [CH]1C=CC=CC=C1 + [c]1ccco1; 359
C-H: [C]1=CC=CC(c2ccco2)C=C1 + [H]; 453
C-H: [C]1=CC(c2ccco2)C=CC=C1 + [H]; 449
C-H: [C]1=CC=CC=CC1c1ccco1 + [H]; 464
C-H: C1=CC=C[C](c2ccco2)C=C1 + [H]; 288
C-H: [c]1ccoc1C1C=CC=CC=C1 + [H]; 502
C-H: [c]1coc(C2C=CC=CC=C2)c1 + [H]; 501
C-H: [c]1ccc(C2C=CC=CC=C2)o1 + [H]; 501